# Calculated conformers (gas phase, atoms numbered as in the SMILES, hydrogens last, machine-learned potential, ±0.004 eV)

## C=C(C)/C=C/CCOC

conformer: shape | ΔE (eV)
- 1: C1-C2-C4-C5 -180°; C4-C5-C6-C7 121°; C5-C6-C7-O8 63°; C6-C7-O8-C9 -177° | 0.000
- 2: C1-C2-C4-C5 -180°; C4-C5-C6-C7 116°; C5-C6-C7-O8 177°; C6-C7-O8-C9 179° | 0.010
- 3: C1-C2-C4-C5 179°; C4-C5-C6-C7 117°; C5-C6-C7-O8 -67°; C6-C7-O8-C9 177° | 0.031
- 4: C1-C2-C4-C5 -180°; C4-C5-C6-C7 0°; C5-C6-C7-O8 180°; C6-C7-O8-C9 -180° | 0.038
- 5: C1-C2-C4-C5 -179°; C4-C5-C6-C7 116°; C5-C6-C7-O8 173°; C6-C7-O8-C9 74° | 0.057

## C=C(C)/C=C\CCOC

- 1: C1-C2-C4-C5 45°; C4-C5-C6-C7 137°; C5-C6-C7-O8 64°; C6-C7-O8-C9 -179° | 0.000
- 2: C1-C2-C4-C5 178°; C4-C5-C6-C7 106°; C5-C6-C7-O8 -70°; C6-C7-O8-C9 177° | 0.004
- 3: C1-C2-C4-C5 178°; C4-C5-C6-C7 100°; C5-C6-C7-O8 177°; C6-C7-O8-C9 179° | 0.005
- 4: C1-C2-C4-C5 50°; C4-C5-C6-C7 -113°; C5-C6-C7-O8 -62°; C6-C7-O8-C9 179° | 0.007
- 5: C1-C2-C4-C5 44°; C4-C5-C6-C7 135°; C5-C6-C7-O8 175°; C6-C7-O8-C9 178° | 0.015

## C=C(C)/C=C\CCl

- 1: C1-C2-C4-C5 -46°; C4-C5-C6-Cl7 104° | 0.000
- 2: C1-C2-C4-C5 47°; C4-C5-C6-Cl7 131° | 0.018
- 3: C1-C2-C4-C5 180°; C4-C5-C6-Cl7 99° | 0.022

## C=C(C)/C=C/CN

- 1: C1-C2-C4-C5 -180°; C4-C5-C6-N7 124°; C5-C6-N7-H17 -66° | 0.000
- 2: C1-C2-C4-C5 180°; C4-C5-C6-N7 116°; C5-C6-N7-H17 64° | 0.004
- 3: C1-C2-C4-C5 180°; C4-C5-C6-N7 -1°; C5-C6-N7-H17 58° | 0.006
- 4: C1-C2-C4-C5 -180°; C4-C5-C6-N7 -122°; C5-C6-N7-H17 -60° | 0.071
- 5: C1-C2-C4-C5 37°; C4-C5-C6-N7 -124°; C5-C6-N7-H17 -176° | 0.132

## C=C(C)/C=C\CN

- 1: C1-C2-C4-C5 43°; C4-C5-C6-N7 141°; C5-C6-N7-H17 -68° | 0.000
- 2: C1-C2-C4-C5 -45°; C4-C5-C6-N7 -134°; C5-C6-N7-H17 -61° | 0.006
- 3: C1-C2-C4-C5 -179°; C4-C5-C6-N7 107°; C5-C6-N7-H17 -55° | 0.021
- 4: C1-C2-C4-C5 -179°; C4-C5-C6-N7 -122°; C5-C6-N7-H17 -175° | 0.028
- 5: C1-C2-C4-C5 40°; C4-C5-C6-N7 145°; C5-C6-N7-H17 -178° | 0.047

## C=C(C)/C=C/CS

- 1: C1-C2-C4-C5 -180°; C4-C5-C6-S7 117°; C5-C6-S7-H17 -58° | 0.000
- 2: C1-C2-C4-C5 180°; C4-C5-C6-S7 114°; C5-C6-S7-H17 63° | 0.049
- 3: C1-C2-C4-C5 -179°; C4-C5-C6-S7 114°; C5-C6-S7-H17 163° | 0.051
- 4: C1-C2-C4-C5 -180°; C4-C5-C6-S7 0°; C5-C6-S7-H17 180° | 0.099
- 5: C1-C2-C4-C5 -37°; C4-C5-C6-S7 -117°; C5-C6-S7-H17 57° | 0.130